# Electron affinities of radicals, computed (gas phase, 298.15 K, machine-learned potential, ±2 kJ/mol)

radical	anion	electron affinity (kJ/mol)
N#CN1CC(Cc2ccccc2)[CH]C1=O	N#CN1CC(Cc2ccccc2)[CH-]C1=O	238.3
[CH2]S(=O)(=O)C1CCCCC1C(F)(F)F	[CH2-]S(=O)(=O)C1CCCCC1C(F)(F)F	227.3
CS(=O)(=O)[C]1CCCCC1C(F)(F)F	CS(=O)(=O)[C-]1CCCCC1C(F)(F)F	214.1
[C]#Cc1ccnc(Br)c1	[C-]#Cc1ccnc(Br)c1	373.4